## Calculated reaction thermochemistry (isolated molecules, 298.15 K, from a machine-learned potential, ±0.7 kcal/mol)

reaction: reaction enthalpy (kcal/mol); ΔG (kcal/mol)
- CC(C)(C)c1ccncc1N + ClCl = CC(C)(C)c1ccnc(Cl)c1N + Cl: -32.4; -31.7
- CC(C)(C)c1ccncc1N + ClCl = CC(C)(CCl)c1ccncc1N + Cl: -28.4; -28.0
- FC(F)(F)c1cccnc1Br + C = Cc1cccnc1Br + FC(F)F: -0.5; -2.4
- FC(F)(F)c1cccnc1Br + O[N+](=O)[O-] = O=[N+]([O-])c1cnc(Br)c(C(F)(F)F)c1 + O: -25.5; -24.1